Heats of reaction (computed, gas phase, 298.15 K, ±0.6 kcal/mol):

reaction,type,ΔH (kcal/mol),Gibbs energy of reaction (kcal/mol)
N=CCc1ccco1 + C ⇌ CC=N + Cc1ccco1,exchange of groups with methane,1.6,-0.2
N=CCc1ccco1 + C ⇌ C=N + CCc1ccco1,exchange of groups with methane,7.5,6.0
N=CCc1ccco1 + ClCl ⇌ N=CC(Cl)c1ccco1 + Cl,chlorination of a saturated carbon,-27.1,-26.4
N=CCc1ccco1 + ClCl ⇌ N=CCc1occc1Cl + Cl,chlorination of the aromatic ring,-26.3,-25.8